# Acidities, calculated (isolated molecules, 298.15 K, ±0.5 kcal/mol)

## Cc1coc(CCO)n1

ion formed        atom  deprotonation enthalpy (kcal/mol)
Cc1coc(CC[O-])n1  O     373.5

## N#Cc1ccc(C2NC2C(F)F)cc1

ion formed                  atom  deprotonation enthalpy (kcal/mol)
N#Cc1ccc(C2[N-]C2C(F)F)cc1  N     358.2